Calculated deprotonation enthalpies (gas phase, 298.15 K, ±0.02 eV):

NC(=O)c1ccc(C(F)(F)F)cc1:

| ion formed | atom | deprotonation enthalpy (eV) |
| --- | --- | --- |
| [NH-]C(=O)c1ccc(C(F)(F)F)cc1 | N | 15.019 |

NC(=O)c1ccc(Cl)cc1:

| ion formed | atom | deprotonation enthalpy (eV) |
| --- | --- | --- |
| [NH-]C(=O)c1ccc(Cl)cc1 | N | 15.149 |